## Vibrations of C=C[C@@H]1CC[C@H]1F, C6H9F (calculated, isolated molecules, harmonic)

Frequencies (harmonic, cm-1): 92, 143, 202, 288, 334, 458, 561, 584, 660, 806, 810, 937, 937, 942, 989, 1020, 1045, 1074, 1120, 1136, 1171, 1215, 1242, 1257, 1266, 1289, 1324, 1378, 1404, 1460, 1489, 1511, 1691, 3049, 3077, 3082, 3084, 3140, 3144, 3152, 3154, 3240
Zero-point energy: 358.6 kJ/mol
Entropy at 298.15 K (vibrations below 60 cm^-1 counted as 60): 344.0 J/(mol K)
Rotational constants (GHz): 4.517, 1.957, 1.478